Electron affinities of radicals, calculated (gas phase, 298.15 K, from a machine-learned potential, ±0.5 kcal/mol)

radical: anion, electron affinity (kcal/mol)
[CH2]C(=O)C(C)(O)OC: [CH2-]C(=O)C(C)(O)OC, 56.4
COC(C)([O])C(N)=O: COC(C)([O-])C(N)=O, 68.2
COC(C)(O)C([NH])=O: COC(C)(O)C([NH-])=O, 80.1
COC(C)([O])C1CC1: COC(C)([O-])C1CC1, 59.2
COC(C)([O])C1CO1: COC(C)([O-])C1CO1, 62.0